# Reaction energies, calculated (isolated molecules, 298.15 K, ±2 to 5 kJ/mol)

reaction: type, reaction enthalpy (kJ/mol)
CSc1c[nH]c2cc(OC(C)=O)ccc12 + ClCl (chlorine) → CSc1c[nH]c2cc(OC(C)=O)cc(Cl)c12 + Cl (hydrogen chloride): chlorination of the aromatic ring, -116.1
CSc1c[nH]c2cc(OC(C)=O)ccc12 + OO (hydrogen peroxide) → CC(=O)Oc1ccc2c(S(C)=O)c[nH]c2c1 + O (water): oxidation of the sulfur atom with hydrogen peroxide, -209.3
CSc1c[nH]c2cc(OC(C)=O)ccc12 + O[N+](=O)[O-] (nitric acid) → CSc1c[nH]c2c([N+](=O)[O-])c(OC(C)=O)ccc12 + O (water): nitration of the aromatic ring with nitric acid, -124.8
CSc1c[nH]c2cc(OC(C)=O)ccc12 + O (water) → CC(=O)O (acetic acid) + CSc1c[nH]c2cc(O)ccc12: hydrolysis of the C(=O)-O bond, -6.9
CSc1c[nH]c2cc(OC(C)=O)ccc12 + C (methane) → CC (ethane) + CSc1c[nH]c2cc(OC=O)ccc12: exchange of groups with methane, 42.1
CSc1c[nH]c2cc(OC(C)=O)ccc12 + O[N+](=O)[O-] (nitric acid) → CSc1c([N+](=O)[O-])[nH]c2cc(OC(C)=O)ccc12 + O (water): nitration of the aromatic ring with nitric acid, -116.0
CSc1c[nH]c2cc(OC(C)=O)ccc12 + ClCl (chlorine) → CSc1c[nH]c2c(Cl)c(OC(C)=O)ccc12 + Cl (hydrogen chloride): chlorination of the aromatic ring, -122.5
CSc1c[nH]c2cc(OC(C)=O)ccc12 + ClCl (chlorine) → CSc1c[nH]c2cc(OC(=O)CCl)ccc12 + Cl (hydrogen chloride): chlorination of a saturated carbon, -95.9
CCC(C)P(C)C + C (methane) → CCC (propane) + CCP(C)C: exchange of groups with methane, 11.1
CCC(C)P(C)C + C (methane) → CC (ethane) + CC(C)P(C)C: exchange of groups with methane, 7.8
CCC(C)P(C)C + ClCl (chlorine) → CC(CCCl)P(C)C + Cl (hydrogen chloride): chlorination of a saturated carbon, -122.7
CCC(C)P(C)C + ClCl (chlorine) → CCC(C)(Cl)P(C)C + Cl (hydrogen chloride): chlorination of a saturated carbon, -137.3
COc1cccnc1C(C)(C)C + O[N+](=O)[O-] (nitric acid) → COc1c([N+](=O)[O-])ccnc1C(C)(C)C + O (water): nitration of the aromatic ring with nitric acid, -91.4
COc1cccnc1C(C)(C)C + O[N+](=O)[O-] (nitric acid) → COc1ccc([N+](=O)[O-])nc1C(C)(C)C + O (water): nitration of the aromatic ring with nitric acid, -128.6
COc1cccnc1C(C)(C)C + C (methane) → CC(C)C (isobutane) + COc1cccnc1C: exchange of groups with methane, 5.1
COc1cccnc1C(C)(C)C + ClCl (chlorine) → COc1cccnc1C(C)(C)CCl + Cl (hydrogen chloride): chlorination of a saturated carbon, -122.6
COc1cccnc1C(C)(C)C + ClCl (chlorine) → CC(C)(C)c1ncccc1OCCl + Cl (hydrogen chloride): chlorination of a saturated carbon, -124.9
COc1cccnc1C(C)(C)C + C (methane) → CC (ethane) + COc1cccnc1C(C)C: exchange of groups with methane, 9.7
COc1cccnc1C(C)(C)C + ClCl (chlorine) → COc1ccc(Cl)nc1C(C)(C)C + Cl (hydrogen chloride): chlorination of the aromatic ring, -128.9
COc1cccnc1C(C)(C)C + ClCl (chlorine) → COc1cc(Cl)cnc1C(C)(C)C + Cl (hydrogen chloride): chlorination of the aromatic ring, -121.2
COC(=O)C1(CN)Cc2c(CCO)ccnc21 + C (methane) → CC1(CN)Cc2c(CCO)ccnc21 + COC=O (methyl formate): exchange of groups with methane, 33.8
COC(=O)C1(CN)Cc2c(CCO)ccnc21 + O[N+](=O)[O-] (nitric acid) → COC(=O)C1(CN)Cc2c(CCO)cc([N+](=O)[O-])nc21 + O (water): nitration of the aromatic ring with nitric acid, -120.7
COC(=O)C1(CN)Cc2c(CCO)ccnc21 + ClCl (chlorine) → COC(=O)C1(C(N)Cl)Cc2c(CCO)ccnc21 + Cl (hydrogen chloride): chlorination of a saturated carbon, -142.0
COC(=O)C1(CN)Cc2c(CCO)ccnc21 + ClCl (chlorine) → COC(=O)C1(CN)Cc2c(CCO)cc(Cl)nc21 + Cl (hydrogen chloride): chlorination of the aromatic ring, -122.1
COC(=O)C1(CN)Cc2c(CCO)ccnc21 → C=Cc1ccnc2c1CC2(CN)C(=O)OC + O (water): loss of water, 28.6
COC(=O)C1(CN)Cc2c(CCO)ccnc21 + ClCl (chlorine) → COC(=O)C1(CN)Cc2c1ncc(Cl)c2CCO + Cl (hydrogen chloride): chlorination of the aromatic ring, -122.9
COC(=O)C1(CN)Cc2c(CCO)ccnc21 + O (water) → CO (methanol) + NCC1(C(=O)O)Cc2c(CCO)ccnc21: hydrolysis of the C(=O)-O bond, 27.3
COC(=O)C1(CN)Cc2c(CCO)ccnc21 + ClCl (chlorine) → NCC1(C(=O)OCCl)Cc2c(CCO)ccnc21 + Cl (hydrogen chloride): chlorination of a saturated carbon, -114.4
C=Cc1cc2cnnnc2c2cc(C)cc(C)c12 + BrBr (bromine) → Cc1cc(C)c2c(C(Br)CBr)cc3cnnnc3c2c1: addition of bromine to the C=C bond, -99.5
C=Cc1cc2cnnnc2c2cc(C)cc(C)c12 + [H][H] (hydrogen) → CCc1cc2cnnnc2c2cc(C)cc(C)c12: hydrogenation of the C=C bond, -116.2
C=Cc1cc2cnnnc2c2cc(C)cc(C)c12 + ClCl (chlorine) → C=Cc1cc2cnnnc2c2cc(CCl)cc(C)c12 + Cl (hydrogen chloride): chlorination of a saturated carbon, -111.5
C=Cc1cc2cnnnc2c2cc(C)cc(C)c12 + O (water) → Cc1cc(C)c2c(CCO)cc3cnnnc3c2c1: addition of water to the C=C bond, -26.7
C=Cc1cc2cnnnc2c2cc(C)cc(C)c12 + Cl (hydrogen chloride) → Cc1cc(C)c2c(C(C)Cl)cc3cnnnc3c2c1: addition of hydrogen chloride to the C=C bond, -47.8
C=Cc1cc2cnnnc2c2cc(C)cc(C)c12 + C=CC=C (1,3-butadiene) → Cc1cc(C)c2c(C3CC=CCC3)cc3cnnnc3c2c1: Diels-Alder reaction with 1,3-butadiene, -149.5
C=Cc1cc2cnnnc2c2cc(C)cc(C)c12 + O[N+](=O)[O-] (nitric acid) → C=Cc1cc2c([N+](=O)[O-])nnnc2c2cc(C)cc(C)c12 + O (water): nitration of the aromatic ring with nitric acid, -99.0
C=Cc1cc2cnnnc2c2cc(C)cc(C)c12 + C (methane) → C=C (ethylene) + Cc1cc(C)c2c(C)cc3cnnnc3c2c1: exchange of groups with methane, 26.5
NCC(O)Cc1ccc(C(F)(F)F)cc1 + O[N+](=O)[O-] (nitric acid) → NCC(O)Cc1ccc(C(F)(F)F)c([N+](=O)[O-])c1 + O (water): nitration of the aromatic ring with nitric acid, -94.2
NCC(O)Cc1ccc(C(F)(F)F)cc1 + ClCl (chlorine) → NCC(O)Cc1ccc(C(F)(F)F)c(Cl)c1 + Cl (hydrogen chloride): chlorination of the aromatic ring, -110.4
NCC(O)Cc1ccc(C(F)(F)F)cc1 + C (methane) → CC(O)CN + Cc1ccc(C(F)(F)F)cc1: exchange of groups with methane, 11.7
NCC(O)Cc1ccc(C(F)(F)F)cc1 + ClCl (chlorine) → NCC(O)Cc1ccc(C(F)(F)F)cc1Cl + Cl (hydrogen chloride): chlorination of the aromatic ring, -117.6
NCC(O)Cc1ccc(C(F)(F)F)cc1 → NCC(=O)Cc1ccc(C(F)(F)F)cc1 + [H][H] (hydrogen): loss of hydrogen from the alcohol, 71.2
NCC(O)Cc1ccc(C(F)(F)F)cc1 → NCC=Cc1ccc(C(F)(F)F)cc1 + O (water): loss of water, 47.7
NCC(O)Cc1ccc(C(F)(F)F)cc1 + O[N+](=O)[O-] (nitric acid) → NCC(O)Cc1ccc(C(F)(F)F)cc1[N+](=O)[O-] + O (water): nitration of the aromatic ring with nitric acid, -109.3
NCC(O)Cc1ccc(C(F)(F)F)cc1 + ClCl (chlorine) → NC(Cl)C(O)Cc1ccc(C(F)(F)F)cc1 + Cl (hydrogen chloride): chlorination of a saturated carbon, -147.3
CNc1ccc(C(C)(COc2ccon2)CC(N)=O)o1 + O[N+](=O)[O-] (nitric acid) → CNc1ccc(C(C)(COc2nocc2[N+](=O)[O-])CC(N)=O)o1 + O (water): nitration of the aromatic ring with nitric acid, -100.0
CNc1ccc(C(C)(COc2ccon2)CC(N)=O)o1 + ClCl (chlorine) → CNc1ccc(C(C)(CC(N)=O)C(Cl)Oc2ccon2)o1 + Cl (hydrogen chloride): chlorination of a saturated carbon, -119.2
CNc1ccc(C(C)(COc2ccon2)CC(N)=O)o1 + C (methane) → CC(COc1ccon1)CC(N)=O + CNc1ccc(C)o1: exchange of groups with methane, 17.5
CNc1ccc(C(C)(COc2ccon2)CC(N)=O)o1 + ClCl (chlorine) → CNc1ccc(C(C)(COc2cc(Cl)on2)CC(N)=O)o1 + Cl (hydrogen chloride): chlorination of the aromatic ring, -105.7
CNc1ccc(C(C)(COc2ccon2)CC(N)=O)o1 + C (methane) → CCC(C)(COc1ccon1)c1ccc(NC)o1 + NC=O (formamide): exchange of groups with methane, 45.0
CNc1ccc(C(C)(COc2ccon2)CC(N)=O)o1 + ClCl (chlorine) → CNc1ccc(C(C)(COc2nocc2Cl)CC(N)=O)o1 + Cl (hydrogen chloride): chlorination of the aromatic ring, -99.3
CNc1ccc(C(C)(COc2ccon2)CC(N)=O)o1 + O[N+](=O)[O-] (nitric acid) → CNc1oc(C(C)(COc2ccon2)CC(N)=O)cc1[N+](=O)[O-] + O (water): nitration of the aromatic ring with nitric acid, -136.0
CNc1ccc(C(C)(COc2ccon2)CC(N)=O)o1 + O (water) → CNc1ccc(C(C)(COc2ccon2)CC(=O)O)o1 + N (ammonia): hydrolysis of the C(=O)-N bond, 18.7
N#Cc1nccc(C(N)=O)n1 + O (water) → NC(=O)c1ccnc(C(N)=O)n1: addition of water to the C≡N bond, -99.1
N#Cc1nccc(C(N)=O)n1 + ClCl (chlorine) → N#Cc1nc(Cl)cc(C(N)=O)n1 + Cl (hydrogen chloride): chlorination of the aromatic ring, -121.5
N#Cc1nccc(C(N)=O)n1 + O[N+](=O)[O-] (nitric acid) → N#Cc1ncc([N+](=O)[O-])c(C(N)=O)n1 + O (water): nitration of the aromatic ring with nitric acid, -67.8
N#Cc1nccc(C(N)=O)n1 + C (methane) → C#N (hydrogen cyanide) + Cc1nccc(C(N)=O)n1: exchange of groups with methane, -0.2
N#Cc1nccc(C(N)=O)n1 + O (water) → N (ammonia) + N#Cc1nccc(C(=O)O)n1: hydrolysis of the C(=O)-N bond, 24.7
N#Cc1nccc(C(N)=O)n1 + O[N+](=O)[O-] (nitric acid) → N#Cc1nc(C(N)=O)cc([N+](=O)[O-])n1 + O (water): nitration of the aromatic ring with nitric acid, -94.9
N#Cc1nccc(C(N)=O)n1 + ClCl (chlorine) → N#Cc1ncc(Cl)c(C(N)=O)n1 + Cl (hydrogen chloride): chlorination of the aromatic ring, -90.8
O=C1CC(CCl)C(=O)O1 → C=C1CC(=O)OC1=O + Cl (hydrogen chloride): loss of hydrogen chloride, 52.8
O=C1CC(CCl)C(=O)O1 + ClCl (chlorine) → O=C1CC(Cl)(CCl)C(=O)O1 + Cl (hydrogen chloride): chlorination of a saturated carbon, -108.4
O=C1CC(CCl)C(=O)O1 + O (water) → O=C1CC(CO)C(=O)O1 + Cl (hydrogen chloride): exchange of chlorine for hydroxyl, 17.2
O=C1CC(CCl)C(=O)O1 + ClCl (chlorine) → O=C1OC(=O)C(CCl)C1Cl + Cl (hydrogen chloride): chlorination of a saturated carbon, -99.4
O=C1CC(CCl)C(=O)O1 + C (methane) → CC1CC(=O)OC1=O + CCl (chloromethane): exchange of groups with methane, 12.4
CC(=O)Oc1cccc(C(F)(F)F)c1 + O[N+](=O)[O-] (nitric acid) → CC(=O)Oc1cc(C(F)(F)F)ccc1[N+](=O)[O-] + O (water): nitration of the aromatic ring with nitric acid, -104.7
CC(=O)Oc1cccc(C(F)(F)F)c1 + O[N+](=O)[O-] (nitric acid) → CC(=O)Oc1cc([N+](=O)[O-])cc(C(F)(F)F)c1 + O (water): nitration of the aromatic ring with nitric acid, -115.6
CC(=O)Oc1cccc(C(F)(F)F)c1 + ClCl (chlorine) → CC(=O)Oc1cc(C(F)(F)F)ccc1Cl + Cl (hydrogen chloride): chlorination of the aromatic ring, -116.9
CC(=O)Oc1cccc(C(F)(F)F)c1 + O (water) → CC(=O)O (acetic acid) + Oc1cccc(C(F)(F)F)c1: hydrolysis of the C(=O)-O bond, -11.0
CC(=O)Oc1cccc(C(F)(F)F)c1 + C (methane) → CC (ethane) + O=COc1cccc(C(F)(F)F)c1: exchange of groups with methane, 43.8
CC(=O)Oc1cccc(C(F)(F)F)c1 + C (methane) → CC(=O)Oc1cccc(C)c1 + FC(F)F (fluoroform): exchange of groups with methane, 19.7
CC(=O)Oc1cccc(C(F)(F)F)c1 + ClCl (chlorine) → CC(=O)Oc1ccc(Cl)c(C(F)(F)F)c1 + Cl (hydrogen chloride): chlorination of the aromatic ring, -107.5
CC(=O)Oc1cccc(C(F)(F)F)c1 + ClCl (chlorine) → O=C(CCl)Oc1cccc(C(F)(F)F)c1 + Cl (hydrogen chloride): chlorination of a saturated carbon, -93.9